Isomers (calculated, gas phase, 298.15 K, from a machine-learned potential, ±1.6 kJ/mol):

**C8H15NO**

isomer: enthalpy above the lowest of these (kJ/mol)
C=CC/C=C/OCN(C)C: 214
COCC1=C[C@@H](N(C)C)C1: 268
NC[C@@H]1C[C@@H](C2CC2)CO1: 140
C=CCN(C=O)CC(C)C: 59
C1C[C@@H]2COC[C@@H]2CCN1: 87
C[C@@H]1C[C@H](CN)CCC1=O: 0

**C15H25N3OS**

Cn1ccc(NC[C@@H]2CCCCO[C@@H]3CSCC[C@@H]23)n1: 8
Cn1ccc(NC[C@@H]2CCCCO[C@H]3CSCC[C@H]23)n1: 0
Cn1ccc(NC[C@@H]2CCCCO[C@@H]3CSCC[C@H]23)n1: 19
Cn1ccc(NC[C@@H]2CCCCO[C@H]3CSCC[C@@H]23)n1: 8